## Proton affinity by substituent (computed, isolated molecules, 298.15 K, from a machine-learned potential, ±0.018 eV)

substituent	molecule	product	proton affinity (eV)
propargyl	C#CCPCCl	C#CC[PH2+]CCl	8.912
allyl	C=CCPCCl	C=CC[PH2+]CCl	9.098
methoxymethyl	COCPCCl	COC[PH2+]CCl	9.013
dimethylamino	CN(C)PCCl	CN(C)[PH2+]CCl	9.310
H	PCCl	[PH3+]CCl	8.440